**Bond lengths and angles, computed (gas phase, atoms numbered as in the SMILES, hydrogens last)**

CCC(C)(C)[C@]1(S(=O)(=O)[C@@H](N)NO)N[C@H]1F

| bond | length (Å) |
| --- | --- |
| C1-C2 | 1.527 |
| C2-C3 | 1.541 |
| C3-C4 | 1.530 |
| C3-C5 | 1.532 |
| C3-C6 | 1.540 |
| C6-S7 | 1.803 |
| S7=O8 | 1.436 |
| S7=O9 | 1.447 |
| S7-C10 | 1.848 |
| C10-N11 | 1.427 |
| C10-N12 | 1.446 |
| N12-O13 | 1.418 |
| C6-N14 | 1.489 |
| N14-C15 | 1.424 |
| C15-F16 | 1.359 |
| C15-C6 | 1.487 |

| angle | value (degrees) |
| --- | --- |
| C1-C2-C3 | 115.8 |
| C2-C3-C4 | 108.1 |
| C2-C3-C5 | 109.1 |
| C2-C3-C6 | 109.7 |
| C4-C3-C5 | 109.7 |
| C4-C3-C6 | 108.1 |
| C5-C3-C6 | 112.1 |
| C3-C6-S7 | 117.5 |
| C3-C6-N14 | 116.1 |
| C3-C6-C15 | 124.0 |
| S7-C6-N14 | 111.5 |
| S7-C6-C15 | 115.0 |
| N14-C6-C15 | 57.2 |
| C6-S7-O8 | 109.3 |

CCC(C)(C)[C@]1(S(=O)(=O)[C@@H](N)NO)N[C@@H]1F

| bond | length (Å) |
| --- | --- |
| C1-C2 | 1.524 |
| C2-C3 | 1.541 |
| C3-C4 | 1.534 |
| C3-C5 | 1.533 |
| C3-C6 | 1.543 |
| C6-S7 | 1.805 |
| S7=O8 | 1.434 |
| S7=O9 | 1.443 |
| S7-C10 | 1.823 |
| C10-N11 | 1.438 |
| C10-N12 | 1.446 |
| N12-O13 | 1.421 |
| C6-N14 | 1.474 |
| N14-C15 | 1.416 |
| C15-F16 | 1.356 |
| C15-C6 | 1.493 |

| angle | value (degrees) |
| --- | --- |
| C1-C2-C3 | 115.2 |
| C2-C3-C4 | 111.8 |
| C2-C3-C5 | 110.6 |
| C2-C3-C6 | 107.5 |
| C4-C3-C5 | 106.7 |
| C4-C3-C6 | 110.5 |
| C5-C3-C6 | 109.8 |
| C3-C6-S7 | 118.5 |
| C3-C6-N14 | 118.9 |
| C3-C6-C15 | 124.2 |
| S7-C6-N14 | 113.6 |
| S7-C6-C15 | 109.9 |
| N14-C6-C15 | 57.0 |
| C6-S7-O8 | 110.5 |

CCC(C)(C)[C@H]1[C@H](C)[C@H]2C[C@H](COc3cnc(/C=N/O)cn3)C[C@@H]21

| bond | length (Å) |
| --- | --- |
| C1-C2 | 1.524 |
| C2-C3 | 1.539 |
| C3-C4 | 1.529 |
| C3-C5 | 1.528 |
| C3-C6 | 1.529 |
| C6-C7 | 1.577 |
| C7-C8 | 1.512 |
| C7-C9 | 1.548 |
| C9-C10 | 1.516 |
| C10-C11 | 1.579 |
| C11-C12 | 1.510 |
| C12-O13 | 1.437 |
| O13-C14 | 1.338 |
| C14:C15 | 1.407 |
| C15:N16 | 1.318 |
| N16:C17 | 1.348 |
| C17-C18 | 1.463 |
| C18=N19 | 1.276 |
| N19-O20 | 1.395 |
| C17:C21 | 1.388 |
| C21:N22 | 1.339 |
| C11-C23 | 1.573 |
| C23-C24 | 1.515 |
| C24-C6 | 1.549 |
| C24-C9 | 1.510 |
| N22:C14 | 1.320 |

| angle | value (degrees) |
| --- | --- |
| C1-C2-C3 | 116.1 |
| C2-C3-C4 | 110.6 |
| C2-C3-C5 | 107.6 |
| C2-C3-C6 | 109.1 |
| C4-C3-C5 | 108.2 |
| C4-C3-C6 | 109.3 |
| C5-C3-C6 | 112.1 |
| C3-C6-C7 | 122.8 |
| C3-C6-C24 | 120.7 |
| C7-C6-C24 | 85.7 |
| C6-C7-C8 | 119.7 |
| C6-C7-C9 | 85.2 |
| C8-C7-C9 | 118.8 |
| C7-C9-C10 | 138.9 |

CCC(C)(C)[C@H]1[C@H](C)[C@H]2C[C@@H](COc3cnc(/C=N\O)cn3)C[C@H]21

| bond | length (Å) |
| --- | --- |
| C1-C2 | 1.524 |
| C2-C3 | 1.541 |
| C3-C4 | 1.530 |
| C3-C5 | 1.530 |
| C3-C6 | 1.532 |
| C6-C7 | 1.551 |
| C7-C8 | 1.514 |
| C7-C9 | 1.552 |
| C9-C10 | 1.534 |
| C10-C11 | 1.538 |
| C11-C12 | 1.510 |
| C12-O13 | 1.439 |
| O13-C14 | 1.336 |
| C14:C15 | 1.410 |
| C15:N16 | 1.312 |
| N16:C17 | 1.356 |
| C17-C18 | 1.466 |
| C18=N19 | 1.280 |
| N19-O20 | 1.399 |
| C17:C21 | 1.390 |
| C21:N22 | 1.343 |
| C11-C23 | 1.532 |
| C23-C24 | 1.532 |
| C24-C6 | 1.552 |
| C24-C9 | 1.554 |
| N22:C14 | 1.316 |

| angle | value (degrees) |
| --- | --- |
| C1-C2-C3 | 117.0 |
| C2-C3-C4 | 106.7 |
| C2-C3-C5 | 110.3 |
| C2-C3-C6 | 109.9 |
| C4-C3-C5 | 108.2 |
| C4-C3-C6 | 113.7 |
| C5-C3-C6 | 108.1 |
| C3-C6-C7 | 123.9 |
| C3-C6-C24 | 124.4 |
| C7-C6-C24 | 88.6 |
| C6-C7-C8 | 119.6 |
| C6-C7-C9 | 88.0 |
| C8-C7-C9 | 117.5 |
| C7-C9-C10 | 120.0 |

CCC(C)(C)[C@H]1[C@H](NC)CCCCC[C@@H]1[N+](=O)[O-]

| bond | length (Å) |
| --- | --- |
| C1-C2 | 1.526 |
| C2-C3 | 1.545 |
| C3-C4 | 1.537 |
| C3-C5 | 1.531 |
| C3-C6 | 1.568 |
| C6-C7 | 1.569 |
| C7-N8 | 1.465 |
| N8-C9 | 1.455 |
| C7-C10 | 1.525 |
| C10-C11 | 1.529 |
| C11-C12 | 1.535 |
| C12-C13 | 1.539 |
| C13-C14 | 1.536 |
| C14-C15 | 1.545 |
| C15-N16 | 1.507 |
| N16=O17 | 1.223 |
| N16-O18 | 1.221 |
| C15-C6 | 1.537 |

| angle | value (degrees) |
| --- | --- |
| C1-C2-C3 | 116.4 |
| C2-C3-C4 | 107.3 |
| C2-C3-C5 | 111.0 |
| C2-C3-C6 | 107.2 |
| C4-C3-C5 | 107.4 |
| C4-C3-C6 | 110.5 |
| C5-C3-C6 | 113.4 |
| C3-C6-C7 | 117.1 |
| C3-C6-C15 | 116.4 |
| C7-C6-C15 | 106.5 |
| C6-C7-N8 | 115.8 |
| C6-C7-C10 | 111.9 |
| N8-C7-C10 | 110.6 |
| C7-N8-C9 | 113.0 |

CCC(C)(C)[C@H]1[C@@H](NC)CCCCC[C@H]1[N+](=O)[O-]

| bond | length (Å) |
| --- | --- |
| C1-C2 | 1.526 |
| C2-C3 | 1.548 |
| C3-C4 | 1.532 |
| C3-C5 | 1.531 |
| C3-C6 | 1.574 |
| C6-C7 | 1.547 |
| C7-N8 | 1.454 |
| N8-C9 | 1.452 |
| C7-C10 | 1.545 |
| C10-C11 | 1.536 |
| C11-C12 | 1.524 |
| C12-C13 | 1.523 |
| C13-C14 | 1.533 |
| C14-C15 | 1.552 |
| C15-N16 | 1.506 |
| N16=O17 | 1.222 |
| N16-O18 | 1.221 |
| C15-C6 | 1.541 |

| angle | value (degrees) |
| --- | --- |
| C1-C2-C3 | 116.2 |
| C2-C3-C4 | 109.4 |
| C2-C3-C5 | 108.3 |
| C2-C3-C6 | 108.2 |
| C4-C3-C5 | 108.2 |
| C4-C3-C6 | 112.6 |
| C5-C3-C6 | 110.0 |
| C3-C6-C7 | 114.3 |
| C3-C6-C15 | 111.6 |
| C7-C6-C15 | 121.6 |
| C6-C7-N8 | 114.1 |
| C6-C7-C10 | 114.8 |
| N8-C7-C10 | 115.0 |
| C7-N8-C9 | 113.3 |